**Calculated effects of one substituent (isolated molecules, 298.15 K, ±3 kJ/mol)**

Bond dissociation enthalpy:

substituent  molecule                 product                         bond dissociation enthalpy (kJ/mol)
phenyl       O=C(CCCO)C(=O)Cc1ccccc1  O=[C]C(=O)CCCO + [CH2]c1ccccc1  304.8
H            CC(=O)C(=O)CCCO          [CH3] + O=[C]C(=O)CCCO          355.6
formyl       O=CCC(=O)C(=O)CCCO       [CH2]C=O + O=[C]C(=O)CCCO       319.8
methyl       CCC(=O)C(=O)CCCO         [CH2]C + O=[C]C(=O)CCCO         352.5
2-furyl      O=C(CCCO)C(=O)Cc1ccco1   O=[C]C(=O)CCCO + [CH2]c1ccco1   292.6

substituent      molecule                          product                                bond dissociation enthalpy (kJ/mol)
trifluoromethyl  CC(=O)NCC(=O)OC(=O)CC(F)(F)F      CC(=O)NCC([O])=O + O=[C]CC(F)(F)F      381.6
4-chlorophenyl   CC(=O)NCC(=O)OC(=O)Cc1ccc(Cl)cc1  CC(=O)NCC([O])=O + O=[C]Cc1ccc(Cl)cc1  394.0
cyclopropyl      CC(=O)NCC(=O)OC(=O)CC1CC1         CC(=O)NCC([O])=O + O=[C]CC1CC1         384.1
H                CC(=O)NCC(=O)OC(C)=O              CC(=O)NCC([O])=O + C[C]=O              382.6
oxiranyl         CC(=O)NCC(=O)OC(=O)CC1CO1         CC(=O)NCC([O])=O + O=[C]CC1CO1         391.1

Hydrolysis of the C(=O)-O bond with O:

substituent  molecule                     product                          reaction enthalpy (kJ/mol)
acetamido    CC(=O)NCC(OC(C)=O)C(C)(C)C   CC(=O)NCC(O)C(C)(C)C + CC(=O)O   17.4
cyclobutyl   CC(=O)OC(CC1CCC1)C(C)(C)C    CC(=O)O + CC(C)(C)C(O)CC1CCC1    20.4
H            CC(=O)OC(C)C(C)(C)C          CC(=O)O + CC(O)C(C)(C)C          19.2
tert-butyl   CC(=O)OC(CC(C)(C)C)C(C)(C)C  CC(=O)O + CC(C)(C)CC(O)C(C)(C)C  23.8
formyl       CC(=O)OC(CC=O)C(C)(C)C       CC(=O)O + CC(C)(C)C(O)CC=O       5.8